Reaction enthalpies from bond strengths, computed (gas phase, 298.15 K, bond dissociation enthalpies in kJ/mol, ±2 kJ/mol):

OCN1CCC(Cl)C1 + chloromethane (CCl) -> CN1CCC(Cl)C1 + OCCl: ΔH 7.2 kJ/mol
  broken: N-C in OCN1CCC(Cl)C1 327.4, C-Cl in chloromethane (CCl) 349.7
  formed: N-C in CN1CCC(Cl)C1 321.8, C-Cl in OCCl 348.1

NC(CC=O)c1ccc(F)cc1 + hydrogen chloride (Cl) -> NCl + O=CCCc1ccc(F)cc1: ΔH 124.3 kJ/mol
  broken: N-C in NC(CC=O)c1ccc(F)cc1 321.8, Cl-H in hydrogen chloride (Cl) 431.1
  formed: N-Cl in NCl 256.4, C-H in O=CCCc1ccc(F)cc1 372.2

CC(=O)OCC(=O)CC=O + hydrogen bromide (Br) -> O=CCBr + CC(=O)OCC=O: ΔH 53.0 kJ/mol
  broken: C-C in CC(=O)OCC(=O)CC=O 319.4, Br-H in hydrogen bromide (Br) 364.7
  formed: C-Br in O=CCBr 256.4, C-H in CC(=O)OCC=O 374.7

CC(=O)NC(O)C(=O)OCN(C)C + water (O) -> CC(=O)NO + CN(C)COC(=O)CO: ΔH 199.9 kJ/mol
  broken: N-C in CC(=O)NC(O)C(=O)OCN(C)C 352.8, O-H in water (O) 496.4
  formed: N-O in CC(=O)NO 294.1, C-H in CN(C)COC(=O)CO 355.2